Bond dissociation enthalpy by substituent, calculated (gas phase, 298.15 K, ±3 kJ/mol):

substituent	molecule	product	bond dissociation enthalpy (kJ/mol)
amino	NCSCCc1ccccc1	NCS[CH]Cc1ccccc1 + [H]	386.9
methylthio	CSCSCCc1ccccc1	CSCS[CH]Cc1ccccc1 + [H]	394.4
dimethylamino	CN(C)CSCCc1ccccc1	CN(C)CS[CH]Cc1ccccc1 + [H]	399.1
mercapto	SCSCCc1ccccc1	SCS[CH]Cc1ccccc1 + [H]	399.5
bromo	BrCSCCc1ccccc1	BrCS[CH]Cc1ccccc1 + [H]	400.5

substituent	molecule	product	bond dissociation enthalpy (kJ/mol)
benzyl	CN(C)CCc1cccc(Cc2ccccc2)c1	CN(C)CCc1c[c]cc(Cc2ccccc2)c1 + [H]	469.8
aminomethyl	CN(C)CCc1cccc(CN)c1	CN(C)CCc1c[c]cc(CN)c1 + [H]	470.0
H	CN(C)CCc1ccccc1	CN(C)CCc1c[c]ccc1 + [H]	470.5
mercapto	CN(C)CCc1cccc(S)c1	CN(C)CCc1c[c]cc(S)c1 + [H]	470.6
formyl	CN(C)CCc1cccc(C=O)c1	CN(C)CCc1c[c]cc(C=O)c1 + [H]	472.2

substituent	molecule	product	bond dissociation enthalpy (kJ/mol)
4-aminophenyl	Cc1ccc(NC(=O)Nc2ccc(N)cc2)cc1	Cc1ccc(NC(=O)[N]c2ccc(N)cc2)cc1 + [H]	360.1
phenyl	Cc1ccc(NC(=O)Nc2ccccc2)cc1	Cc1ccc(NC(=O)[N]c2ccccc2)cc1 + [H]	380.1
ethynyl	C#CNC(=O)Nc1ccc(C)cc1	C#C[N]C(=O)Nc1ccc(C)cc1 + [H]	380.6
aminomethyl	Cc1ccc(NC(=O)NCN)cc1	Cc1ccc(NC(=O)[N]CN)cc1 + [H]	424.6
H	Cc1ccc(NC(N)=O)cc1	Cc1ccc(NC([NH])=O)cc1 + [H]	443.4